Calculated conformers of CC(=O)N[C@H]1CCN(C(N)=O)C(=O)C1 (isolated molecules, atoms numbered as in the SMILES, hydrogens last, ±0.4 kJ/mol)

| conformer | shape | ΔE (kJ/mol) |
| --- | --- | --- |
| 1 | C1-C2-N4-C5 -177°; C2-N4-C5-C6 76°; C7-N8-C9-N10 178°; N8-C9-N10-H24 176°; hydrogen bond N10-H···O13 1.82 Å | 0.0 |
| 2 | C1-C2-N4-C5 179°; C2-N4-C5-C6 -58°; C7-N8-C9-N10 178°; N8-C9-N10-H24 178°; hydrogen bond N10-H···O13 1.84 Å | 0.6 |
| 3 | C1-C2-N4-C5 179°; C2-N4-C5-C6 71°; C7-N8-C9-N10 179°; N8-C9-N10-H24 179°; hydrogen bond N10-H···O13 1.85 Å | 2.2 |
| 4 | C1-C2-N4-C5 178°; C2-N4-C5-C6 -59°; C7-N8-C9-N10 177°; N8-C9-N10-H24 176°; hydrogen bond N10-H···O13 1.82 Å | 4.3 |
| 5 | C1-C2-N4-C5 177°; C2-N4-C5-C6 159°; C7-N8-C9-N10 177°; N8-C9-N10-H24 0°; hydrogen bond N10-H···O13 1.84 Å | 7.3 |